## Calculated bonds broken and formed (gas phase, 298.15 K, bond dissociation enthalpies in kJ/mol, ±3 kJ/mol)

C#CCC=Cc1cccc(C(=O)OC)c1 + ammonia (N) -> C#CCC=CN + methoxycarbonylbenzene (COC(=O)c1ccccc1); broken C-C in C#CCC=Cc1cccc(C(=O)OC)c1 493, N-H in ammonia (N) 449; formed C-N in C#CCC=CN 431, C-H in methoxycarbonylbenzene (COC(=O)c1ccccc1) 473; ΔH 942 - 904 = 38 kJ/mol